Electron affinities of radicals, calculated (gas phase, 298.15 K, from a machine-learned potential, ±0.02 eV)

| radical | anion | electron affinity (eV) |
| --- | --- | --- |
| C=CCOC(=S)[CH]C#N | C=CCOC(=S)[CH-]C#N | 3.093 |